# Reaction enthalpies from bond strengths, computed (gas phase, 298.15 K, bond dissociation enthalpies in kcal/mol, from a machine-learned potential, ±0.5 kcal/mol)

C#CCC1C=C1CCO + F → OCF + C#CCC1C=C1C: ΔH 6.1 kcal/mol
  broken: C-C in C#CCC1C=C1CCO 73.5, F-H in F 136.3
  formed: C-F in OCF 116.6, C-H in C#CCC1C=C1C 87.1

Fc1cc(Cc2ccccc2)no1 + F → FCc1ccccc1 + Fc1ccno1: ΔH 18.1 kcal/mol
  broken: C-C in Fc1cc(Cc2ccccc2)no1 97.3, F-H in F 136.3
  formed: C-F in FCc1ccccc1 98.9, C-H in Fc1ccno1 116.6